Calculated positions (nm) and forces (kJ/mol/nm, ±9), distorted molecules. Atoms in the order of the SMILES, hydrogens last

C=CCc1nccc(CC(C)=O)n1

Energy above the relaxed shape: 48.4 kJ/mol

atom x y z Fx Fy Fz
C1 -0.2930 0.1224 0.1792 1107 771 -2197
C2 -0.2829 0.0996 0.0463 -586 -524 364
C3 -0.1895 0.1708 -0.0477 1575 -1215 2497
C4 -0.0916 0.0720 -0.1044 576 -426 -1408
N5 -0.1319 -0.0015 -0.2129 -85 586 1210
C6 -0.0455 -0.0920 -0.2589 971 626 1416
C7 0.0823 -0.1054 -0.2019 72 -658 -830
C8 0.1169 -0.0198 -0.0973 1078 -1056 -630
C9 0.2537 -0.0311 -0.0289 -2456 -404 869
C10 0.2352 -0.1411 0.0813 1638 150 577
C11 0.1802 -0.0905 0.2151 -465 -1771 -783
O12 0.2793 -0.2540 0.0661 -761 949 -160
N13 0.0312 0.0669 -0.0503 -1277 908 769
H14 -0.3617 0.0698 0.2370 -868 -705 939
H15 -0.2316 0.2006 0.2226 -118 -151 174
H16 -0.3443 0.0213 -0.0038 394 570 578
H17 -0.1364 0.2506 0.0045 50 -183 -38
H18 -0.2414 0.2102 -0.1249 -1702 1221 -2386
H19 -0.0797 -0.1552 -0.3370 -114 -341 -634
H20 0.1535 -0.1804 -0.2415 -515 559 374
H21 0.3240 -0.0648 -0.0986 1151 -415 -830
H22 0.2762 0.0662 0.0135 172 -72 143
H23 0.2546 -0.0295 0.2617 443 457 235
H24 0.0935 -0.0318 0.1907 -432 388 289
H25 0.1554 -0.1772 0.2807 153 737 -536

C#C[C@@H]1N[C@@H]1S

Energy above the relaxed shape: 224.8 kJ/mol

atom x y z Fx Fy Fz
C1 -0.0593 -0.0811 -0.2244 -443 -2886 -3114
C2 -0.0151 -0.0122 -0.1400 768 3689 3350
C3 0.0184 0.0854 -0.0272 -3243 3362 -14874
N4 0.1268 0.0584 0.0406 4256 984 3783
C5 -0.0121 0.0509 0.0910 -1812 -158 13144
S6 -0.0690 -0.1056 0.1404 -795 -1674 864
H7 -0.0626 -0.1562 -0.3022 -409 531 432
H8 -0.0044 0.1941 -0.0572 578 -1567 131
H9 0.1574 -0.0341 0.0283 483 -1218 -256
H10 -0.0392 0.1362 0.1713 671 -1921 -1914
H11 -0.0340 -0.1210 0.2766 -55 858 -1545

O=[N+]([O-])/C=C(/c1ccccc1)C1CC1

Energy above the relaxed shape: 37.1 kJ/mol

atom x y z Fx Fy Fz
O1 0.2944 0.1509 -0.2105 498 -846 -32
N2 0.2018 0.2252 -0.1802 194 -6818 1921
O3 0.1958 0.3341 -0.2092 -441 8210 -2194
C4 0.0899 0.1762 -0.1022 -177 -607 271
C5 0.0725 0.0514 -0.0559 -64 64 25
C6 -0.0534 0.0316 0.0219 13 -19 -17
C7 -0.0545 0.0516 0.1599 -12 5 12
C8 -0.1717 0.0336 0.2324 9 -2 11
C9 -0.2886 -0.0048 0.1676 -15 -3 -11
C10 -0.2881 -0.0247 0.0300 -12 5 -6
C11 -0.1710 -0.0065 -0.0427 -4 -2 20
C12 0.1620 -0.0642 -0.0735 18 -14 -17
C13 0.1728 -0.1681 0.0363 16 3 33
C14 0.1023 -0.2027 -0.0901 -8 17 -19
H15 0.0186 0.2551 -0.0851 0 4 9
H16 0.0365 0.0820 0.2099 -2 -4 -3
H17 -0.1717 0.0498 0.3393 0 4 -2
H18 -0.3797 -0.0187 0.2240 2 -2 1
H19 -0.3789 -0.0539 -0.0209 11 5 7
H20 -0.1704 -0.0211 -0.1498 1 -2 -7
H21 0.2519 -0.0449 -0.1291 -12 22 0
H22 0.2714 -0.2085 0.0533 -1 6 0
H23 0.1124 -0.1543 0.1247 -6 -6 0
H24 0.1517 -0.2669 -0.1612 2 -9 -5
H25 -0.0051 -0.2117 -0.0860 -10 -9 4

N#C/C=C/C=C\C=C/CF

Energy above the relaxed shape: 473.0 kJ/mol

atom x y z Fx Fy Fz
N1 -0.2738 -0.4028 0.2293 4436 6482 -338
C2 -0.1964 -0.3004 0.2259 -13178 -15053 -52
C3 -0.1049 -0.2209 0.2344 8797 8714 1534
C4 -0.0688 -0.1354 0.1375 -4945 -3054 -5937
C5 0.0192 -0.0377 0.1293 4466 5451 -320
C6 0.0534 0.0517 0.0232 -1224 -1697 -2
C7 -0.0002 0.0499 -0.1165 -2013 -6510 7296
C8 0.0351 0.1241 -0.2092 1830 3596 -5358
C9 0.1410 0.2371 -0.2041 -10990 156 -10326
F10 0.2091 0.2307 -0.3172 2270 -265 -1242
H11 -0.0532 -0.1928 0.3242 12 -667 941
H12 -0.1306 -0.1539 0.0301 1459 374 2745
H13 0.0730 -0.0146 0.2227 -33 -96 -346
H14 0.1290 0.1265 0.0359 267 127 762
H15 -0.0641 -0.0442 -0.1283 402 1734 -395
H16 -0.0191 0.1026 -0.3029 845 687 50
H17 0.0703 0.3253 -0.2208 1159 -380 857
H18 0.1814 0.2390 -0.1253 6440 402 10133